## Torsional energies (computed, isolated molecules, the rest relaxed at each angle, atoms numbered as in the SMILES, hydrogens last, machine-learned potential, ±0.4 kJ/mol)

### CC(=O)O[C@@H](C)F

C2-O4-C5-C6 angle (degrees): relative energy (kJ/mol)
- 0: 28
- 30: 24
- 60: 11
- 90: 4
- 120: 4
- 150: 0
- 180: 4
- 210: 25
- 240: 43
- 270: 26
- 300: 15
- 330: 21

### C=C(C)[S@@](C)=O

C1-C2-S4-C5 angle (degrees): relative energy (kJ/mol)
- 0: 15
- 30: 13
- 60: 12
- 90: 5
- 120: 3
- 150: 11
- 180: 24
- 210: 11
- 240: 0
- 270: 5
- 300: 19
- 330: 22

### C1=C[C@@H](Cc2ccccc2)CC1

C3-C4-C5-C6 angle (degrees): relative energy (kJ/mol)
- 0: 8
- 30: 5
- 60: 1
- 90: 1
- 120: 6
- 150: 10
- 180: 7
- 210: 4
- 240: 1
- 270: 1
- 300: 6
- 330: 10